# Isomers of C5H4F3NO2 (computed, isolated molecules, 298.15 K, ±0.009 eV)

| isomer | ΔH relative to the lowest isomer listed (eV) |
| --- | --- |
| C=C(/C=C\[N+](=O)[O-])C(F)(F)F | 0.273 |
| C=C(/C=C/[N+](=O)[O-])C(F)(F)F | 0.000 |